Heats of reaction, calculated (gas phase, 298.15 K, ±3 kJ/mol):

reaction: heat of reaction (kJ/mol) | Gibbs energy of reaction (kJ/mol)
CC#CC(N)(O)Cc1ccncc1 + chlorine (ClCl) = NC(O)(C#CCCl)Cc1ccncc1 + hydrogen chloride (Cl): -102 | -96
CC#CC(N)(O)Cc1ccncc1 + chlorine (ClCl) = CC#CC(N)(O)Cc1ccnc(Cl)c1 + hydrogen chloride (Cl): -129 | -126
CC#CC(N)(O)Cc1ccncc1 = CC#CC(N)=Cc1ccncc1 + water (O): 24 | -24
CC#CC(N)(O)Cc1ccncc1 + hydrogen ([H][H]) = CC=CC(N)(O)Cc1ccncc1: -172 | -131
CC#CCC(N)(O)C1CC1 + methane (C) = CC#CCC(N)O + methylcyclopropane (CC1CC1): 31 | 20
CC#CCC(N)(O)C1CC1 + chlorine (ClCl) = NC(O)(CC#CCCl)C1CC1 + hydrogen chloride (Cl): -103 | -98
CC#CCC(N)(O)C1CC1 + methane (C) = CC#CC + CC(N)(O)C1CC1: 15 | 9
CC#CCC(N)(O)C1CC1 + hydrogen ([H][H]) = CC=CCC(N)(O)C1CC1: -161 | -120
CC#CCC(N)(O)C1CCC1 = CC#CC=C(N)C1CCC1 + water (O): 36 | -13
CC#CCC(N)(O)C1CCC1 + chlorine (ClCl) = CC#CC(Cl)C(N)(O)C1CCC1 + hydrogen chloride (Cl): -108 | -106
CC#CCC(N)(O)C1CCC1 + hydrogen ([H][H]) = CC=CCC(N)(O)C1CCC1: -157 | -116
CC#CCC(N)(O)C1CCC1 + hydrogen ([H][H]) = CC#CCC(N)(O)CCCC: -137 | -107
CC#CCC(N)(O)F = CC#CC=C(N)F + water (O): 85 | 36
CC#CCC(N)(O)F + hydrogen ([H][H]) = CC=CCC(N)(O)F: -165 | -124
CC#CCC(N)(O)F + methane (C) = CC#CC + CC(N)(O)F: 9 | 5
CC#CCC(N)(O)F + chlorine (ClCl) = CC#CC(Cl)C(N)(O)F + hydrogen chloride (Cl): -107 | -104
CC#CCC(N)O + methane (C) = propyne (C#CC) + CCC(N)O: 32 | 30
CC#CCC(N)O + hydrogen ([H][H]) = CC=CCC(N)O: -159 | -118
CC#CCC(N)O + chlorine (ClCl) = NC(O)CC#CCCl + hydrogen chloride (Cl): -102 | -98
CC#CCC(N)O + methane (C) = CC#CC + CC(N)O: 16 | 11
CC(=O)CC(N)(O)CC#N + water (O) = CC(=O)CC(N)(O)CC(N)=O: -79 | -28
CC(=O)CC(N)(O)CC#N + chlorine (ClCl) = CC(=O)C(Cl)C(N)(O)CC#N + hydrogen chloride (Cl): -107 | -105
CC(=O)CC(N)(O)CC#N + hydrogen cyanide (C#N) = CC(O)(C#N)CC(N)(O)CC#N: -37 | 13
CC(=O)CC(N)(O)CC#N + methylamine (CN) = CN=C(C)CC(N)(O)CC#N + water (O): -7 | -4
CC(=O)CC(N)(O)CN(C)C + methanol (CO) = COC(C)(O)CC(N)(O)CN(C)C: -39 | 19
CC(=O)CC(N)(O)CN(C)C + water (O) = CN(C)CC(N)(O)CC(C)(O)O: -33 | 22
CC(=O)CC(N)(O)CN(C)C + methane (C) = 2-butanone (CCC(C)=O) + CN(C)CC(N)O: 29 | 15
CC(=O)CC(N)(O)CN(C)C + methylamine (CN) = CN=C(C)CC(N)(O)CN(C)C + water (O): -3 | 2
CC(=O)CCC(N)(O)[N+](=O)[O-] + water (O) = CC(O)(O)CCC(N)(O)[N+](=O)[O-]: -16 | 41
CC(=O)CCC(N)(O)[N+](=O)[O-] + methylamine (CN) = CN=C(C)CCC(N)(O)[N+](=O)[O-] + water (O): -15 | -8
CC(=O)CCC(N)(O)[N+](=O)[O-] + hydrogen ([H][H]) = CC(O)CCC(N)(O)[N+](=O)[O-]: -45 | -9
CC(=O)CCC(N)(O)[N+](=O)[O-] + chlorine (ClCl) = NC(O)(CCC(=O)CCl)[N+](=O)[O-] + hydrogen chloride (Cl): -96 | -94
CC(=O)CCC(N)(O)c1ccc(F)cc1 + methane (C) = CC(N)(O)c1ccc(F)cc1 + 2-butanone (CCC(C)=O): 22 | 7
CC(=O)CCC(N)(O)c1ccc(F)cc1 + chlorine (ClCl) = CC(=O)CC(Cl)C(N)(O)c1ccc(F)cc1 + hydrogen chloride (Cl): -117 | -115
CC(=O)CCC(N)(O)c1ccc(F)cc1 + methanol (CO) = COC(C)(O)CCC(N)(O)c1ccc(F)cc1: -34 | 28
CC(=O)CCC(N)(O)c1ccc(F)cc1 + chlorine (ClCl) = CC(=O)CCC(N)(O)c1ccc(F)c(Cl)c1 + hydrogen chloride (Cl): -105 | -103
CC(=O)NC(N)(O)Cc1cccs1 + chlorine (ClCl) = CC(=O)NC(N)(O)Cc1ccc(Cl)s1 + hydrogen chloride (Cl): -108 | -105
CC(=O)NC(N)(O)Cc1cccs1 + nitric acid (O[N+](=O)[O-]) = CC(=O)NC(N)(O)Cc1ccc([N+](=O)[O-])s1 + water (O): -114 | -108
CC(=O)NC(N)(O)Cc1cccs1 + water (O) = acetic acid (CC(=O)O) + NC(N)(O)Cc1cccs1: 22 | 13
CC(=O)NC(N)(O)Cc1cccs1 + chlorine (ClCl) = NC(O)(Cc1cccs1)NC(=O)CCl + hydrogen chloride (Cl): -110 | -105
CC(=O)NCC(N)(O)C1CCC1 = CC(=O)NCC(N)=C1CCC1 + water (O): 62 | 9
CC(=O)NCC(N)(O)C1CCC1 + water (O) = acetic acid (CC(=O)O) + NCC(N)(O)C1CCC1: 25 | 18
CC(=O)NCC(N)(O)C1CCC1 + hydrogen ([H][H]) = CCCCC(N)(O)CNC(C)=O: -141 | -113
CC(=O)NCC(N)(O)C1CCC1 + chlorine (ClCl) = NC(O)(CNC(=O)CCl)C1CCC1 + hydrogen chloride (Cl): -114 | -110
CC(=O)NCC(N)(O)CO = CC(=O)NC=C(N)CO + water (O): 63 | 13
CC(=O)NCC(N)(O)CO + methane (C) = CC(N)(O)CO + N-methylacetamide (CNC(C)=O): 33 | 17
CC(=O)NCC(N)(O)CO + chlorine (ClCl) = CC(=O)NCC(N)(O)C(O)Cl + hydrogen chloride (Cl): -134 | -130
CC(=O)NCC(N)(O)CO + chlorine (ClCl) = CC(=O)NC(Cl)C(N)(O)CO + hydrogen chloride (Cl): -115 | -111